# Conformers, calculated (isolated molecules, atoms numbered as in the SMILES, hydrogens last, ±0.1 kcal/mol)

## C[Si](C)(C)[C@@H]1CO[C@@]2(CO[C@@H]3CCSC3)NCN[C@@H]12

conformer: shape | ΔE (kcal/mol)
- 1: C1-Si2-C5-C6 -59°; O7-C8-C9-O10 -177°; C8-C9-O10-C11 177°; C9-O10-C11-C12 -172° | 0.00
- 2: C1-Si2-C5-C6 59°; O7-C8-C9-O10 -177°; C8-C9-O10-C11 175°; C9-O10-C11-C12 -171° | 0.69
- 3: C1-Si2-C5-C6 -60°; O7-C8-C9-O10 84°; C8-C9-O10-C11 -61°; C9-O10-C11-C12 -64° | 1.65
- 4: C1-Si2-C5-C6 179°; O7-C8-C9-O10 -64°; C8-C9-O10-C11 180°; C9-O10-C11-C12 -76° | 1.91

## C[Si](C)(C)[C@@H]1CO[C@@]2(CO[C@H]3CCSC3)NCN[C@H]12

- 1: C1-Si2-C5-C6 66°; O7-C8-C9-O10 87°; C8-C9-O10-C11 -62°; C9-O10-C11-C12 -176°; hydrogen bond N16-H···O10 2.21 Å | 0.00
- 2: C1-Si2-C5-C6 -175°; O7-C8-C9-O10 -176°; C8-C9-O10-C11 -142°; C9-O10-C11-C12 171°; hydrogen bond N18-H···O10 2.21 Å | 0.77
- 3: C1-Si2-C5-C6 5°; O7-C8-C9-O10 -177°; C8-C9-O10-C11 -159°; C9-O10-C11-C12 177°; hydrogen bond N18-H···O10 2.23 Å | 0.90
- 4: C1-Si2-C5-C6 -25°; O7-C8-C9-O10 -47°; C8-C9-O10-C11 174°; C9-O10-C11-C12 170° | 2.17
- 5: C1-Si2-C5-C6 102°; O7-C8-C9-O10 -43°; C8-C9-O10-C11 168°; C9-O10-C11-C12 172° | 3.33

## C[Si](C)(C)[C@@H]1CO[C@]2(O)CCC[C@@H]12

- 1: C1-Si2-C5-C6 -56°; O7-C8-O9-H26 -60° | 0.00
- 2: C1-Si2-C5-C6 -174°; O7-C8-O9-H26 45° | 1.07

## C[Si](C)(C)[C@@H]1CO[C@@]23NCOC[C@H]2C[C@@H]3[C@@H]1C(F)(F)F

- 1: C1-Si2-C5-C6 64°; C15-C16-C17-F18 -71°; Si2 on C5 equatorial; N9 on C8 axial; C13 on C8 equatorial; C14 on C15 equatorial; C17 on C16 axial; O7 on C8 axial; C15 on C8 equatorial; C14 on C13 equatorial | 0.00
- 2: C1-Si2-C5-C6 -172°; C15-C16-C17-F18 47°; Si2 on C5 equatorial; N9 on C8 axial; C13 on C8 equatorial; C14 on C15 equatorial; C17 on C16 axial; O7 on C8 axial; C15 on C8 equatorial; C14 on C13 equatorial | 1.50
- 3: C1-Si2-C5-C6 -172°; C15-C16-C17-F18 -73° | 4.40

## C[Si](C)(C)[C@@H]1CO[C@]23NCOC[C@@H]2C[C@H]3[C@H]1C(F)(F)F

- 1: C1-Si2-C5-C6 -171°; C15-C16-C17-F18 170° | 0.00
- 2: C1-Si2-C5-C6 100°; C15-C16-C17-F18 -176° | 0.16
- 3: C1-Si2-C5-C6 69°; C15-C16-C17-F18 -178° | 2.97
- 4: C1-Si2-C5-C6 103°; C15-C16-C17-F18 -64° | 5.40

## C[Si](C)(C)[C@@H]1CO[C@]23NCOC[C@H]2C[C@@H]3[C@@H]1C(F)(F)F

- 1: C1-Si2-C5-C6 -165°; C15-C16-C17-F18 173° | 0.00
- 2: C1-Si2-C5-C6 172°; C15-C16-C17-F18 57° | 0.31
- 3: C1-Si2-C5-C6 78°; C15-C16-C17-F18 54° | 3.45
- 4: C1-Si2-C5-C6 172°; C15-C16-C17-F18 57° | 3.63